Computed proton affinities (gas phase, 298.15 K, ±2 kJ/mol)

COc1ccc(N(C)C)s1:

| ion formed | atom | proton affinity (kJ/mol) |
| --- | --- | --- |
| COc1ccc([NH+](C)C)s1 | N | 935.1 |
| C[OH+]c1ccc(N(C)C)s1 | O | 792.7 |

COc1cccc(OC(C)=O)n1:

| ion formed | atom | proton affinity (kJ/mol) |
| --- | --- | --- |
| COc1cccc(OC(C)=O)[nH+]1 | N | 939.7 |
| C[OH+]c1cccc(OC(C)=O)n1 | O | 779.3 |

C=Cc1ccc(OC)s1:

| ion formed | atom | proton affinity (kJ/mol) |
| --- | --- | --- |
| C=Cc1ccc([OH+]C)s1 | O | 760.8 |

CCC1CCN(C=O)CC1:

| ion formed | atom | proton affinity (kJ/mol) |
| --- | --- | --- |
| CCC1CCN(C=[OH+])CC1 | O | 895.3 |